**Conformers, computed (gas phase, atoms numbered as in the SMILES, hydrogens last, machine-learned potential, ±0.1 kcal/mol)**

**C1CCC[C@@H]2S[C@@H]3NCCC[C@@H]3C[C@H]2CC1**

{"conformer": "1", "shape": "differs in other angles", "delta_e_kcal_per_mol": 0.00}
{"conformer": "2", "shape": "differs in other angles", "delta_e_kcal_per_mol": 0.76}
{"conformer": "3", "shape": "differs in other angles", "delta_e_kcal_per_mol": 1.89}
{"conformer": "4", "shape": "differs in other angles", "delta_e_kcal_per_mol": 3.25}
{"conformer": "5", "shape": "differs in other angles", "delta_e_kcal_per_mol": 3.57}

**CC(C)[C@@H]1NC[C@@H]1C#C[C@@H]1[C@@H](C(N)=O)C[C@H](C(C)(C)C)O[C@@H]1CN**

{"conformer": "1", "shape": "C1-C2-C4-N5 173°; C10-C11-C12-N13 -60°; C11-C12-N13-H39 -170°; C15-C16-C17-C18 58°; O21-C22-C23-N24 -179°; C9 on C10 axial; C12 on C11 axial; C17 on C16 equatorial; C23 on C22 equatorial", "delta_e_kcal_per_mol": 0.00}
{"conformer": "2", "shape": "C1-C2-C4-N5 -63°; C10-C11-C12-N13 179°; C11-C12-N13-H39 12°; C15-C16-C17-C18 179°; O21-C22-C23-N24 177°; C9 on C10 axial; C12 on C11 axial; C17 on C16 equatorial; C23 on C22 equatorial", "delta_e_kcal_per_mol": 0.65}
{"conformer": "3", "shape": "C1-C2-C4-N5 -60°; C10-C11-C12-N13 -56°; C11-C12-N13-H39 -15°; C15-C16-C17-C18 178°; O21-C22-C23-N24 65°; C9 on C10 axial; C12 on C11 axial; C17 on C16 equatorial; C23 on C22 equatorial", "delta_e_kcal_per_mol": 2.11}
{"conformer": "4", "shape": "C1-C2-C4-N5 -92°; C10-C11-C12-N13 167°; C11-C12-N13-H39 11°; C15-C16-C17-C18 62°; O21-C22-C23-N24 64°; C9 on C10 axial; C12 on C11 axial; C17 on C16 equatorial; C23 on C22 equatorial", "delta_e_kcal_per_mol": 2.15}
{"conformer": "5", "shape": "C1-C2-C4-N5 40°; C10-C11-C12-N13 -56°; C11-C12-N13-H39 -172°; C15-C16-C17-C18 -63°; O21-C22-C23-N24 175°; C9 on C10 axial; C12 on C11 axial; C17 on C16 equatorial; C23 on C22 equatorial", "delta_e_kcal_per_mol": 2.53}

**CC(C)[C@@H]1NC[C@@H]1C#C[C@H]1[C@@H](CN)O[C@H](C(C)(C)C)C[C@H]1C(N)=O**

{"conformer": "1", "shape": "C1-C2-C4-N5 -178°; C10-C11-C12-N13 -175°; C11-C12-N13-H41 59°; O14-C15-C16-C17 178°; C20-C21-C22-N23 -179°; C9 on C10 equatorial; C12 on C11 axial; C16 on C15 equatorial; C22 on C21 axial", "delta_e_kcal_per_mol": 0.00}
{"conformer": "2", "shape": "C1-C2-C4-N5 -67°; C10-C11-C12-N13 -177°; C11-C12-N13-H41 -54°; O14-C15-C16-C17 38°; C20-C21-C22-N23 85°; C9 on C10 axial; C12 on C11 equatorial; C16 on C15 axial; C22 on C21 equatorial", "delta_e_kcal_per_mol": 0.48}
{"conformer": "3", "shape": "C1-C2-C4-N5 -62°; C10-C11-C12-N13 179°; C11-C12-N13-H41 -45°; O14-C15-C16-C17 54°; C20-C21-C22-N23 -176°", "delta_e_kcal_per_mol": 4.67}
{"conformer": "4", "shape": "C1-C2-C4-N5 -79°; C10-C11-C12-N13 -176°; C11-C12-N13-H41 64°; O14-C15-C16-C17 -88°; C20-C21-C22-N23 180°; C9 on C10 axial; C12 on C11 equatorial; C16 on C15 axial; C22 on C21 equatorial", "delta_e_kcal_per_mol": 5.38}

**COc1ccc([C@@H]2C[N@@]2C2CC2)cc1**

{"conformer": "1", "shape": "C1-O2-C3-C4 -180°; C5-C6-C7-C8 49°; C8-N9-C10-C11 180°", "delta_e_kcal_per_mol": 0.00}
{"conformer": "2", "shape": "C1-O2-C3-C4 -1°; C5-C6-C7-C8 51°; C8-N9-C10-C11 -112°", "delta_e_kcal_per_mol": 0.03}

**COc1ccc([C@@H]2C[N@]2C2CC2)cc1**

{"conformer": "1", "shape": "C1-O2-C3-C4 -180°; C5-C6-C7-C8 152°; C8-N9-C10-C11 -177°", "delta_e_kcal_per_mol": 0.00}
{"conformer": "2", "shape": "C1-O2-C3-C4 179°; C5-C6-C7-C8 143°; C8-N9-C10-C11 -176°", "delta_e_kcal_per_mol": 0.04}
{"conformer": "3", "shape": "C1-O2-C3-C4 1°; C5-C6-C7-C8 154°; C8-N9-C10-C11 113°", "delta_e_kcal_per_mol": 0.12}
{"conformer": "4", "shape": "C1-O2-C3-C4 0°; C5-C6-C7-C8 143°; C8-N9-C10-C11 -177°", "delta_e_kcal_per_mol": 0.14}

**N/C=C/C=C/C(F)F**

{"conformer": "1", "shape": "H9-N1-C2-C3 -18°; C2-C3-C4-C5 -180°; C4-C5-C6-F7 123°", "delta_e_kcal_per_mol": 0.00}
{"conformer": "2", "shape": "H9-N1-C2-C3 -154°; C2-C3-C4-C5 -180°; C4-C5-C6-F7 124°", "delta_e_kcal_per_mol": 0.88}
{"conformer": "3", "shape": "H9-N1-C2-C3 -151°; C2-C3-C4-C5 28°; C4-C5-C6-F7 119°", "delta_e_kcal_per_mol": 2.95}
{"conformer": "4", "shape": "H9-N1-C2-C3 -149°; C2-C3-C4-C5 30°; C4-C5-C6-F7 125°", "delta_e_kcal_per_mol": 3.87}